Computed conformers of COC(=O)[C@H]1C=CCC[C@@H]1c1ccc(Cl)cc1 (isolated molecules, atoms numbered as in the SMILES, hydrogens last, from a machine-learned potential, ±0.1 kcal/mol):

{"conformer": "1", "shape": "C1-O2-C3-O4 1°; O2-C3-C5-C6 81°; C9-C10-C11-C12 -53°", "relative_energy_kcal_per_mol": 0.00}
{"conformer": "2", "shape": "C1-O2-C3-O4 1°; O2-C3-C5-C6 77°; C9-C10-C11-C12 -54°", "relative_energy_kcal_per_mol": 0.01}
{"conformer": "3", "shape": "C1-O2-C3-O4 2°; O2-C3-C5-C6 63°; C9-C10-C11-C12 -95°", "relative_energy_kcal_per_mol": 0.79}
{"conformer": "4", "shape": "C1-O2-C3-O4 1°; O2-C3-C5-C6 -79°; C9-C10-C11-C12 123°", "relative_energy_kcal_per_mol": 1.08}